Enthalpies of isomers of C5H11NO5S (calculated, gas phase, 298.15 K, ±0.5 kcal/mol):

isomer,enthalpy above the lowest of these (kcal/mol)
CC(=O)OC[C@@](N)(O)S(C)(=O)=O,0.0
CC(=O)OCNS(=O)(=O)CCO,2.8
CS(=O)(=O)COC(=O)NCCO,4.7
COCOC(=O)NCS(C)(=O)=O,9.5
CC(=O)OCS(=O)(=O)NCCO,11.3
CS(=O)(=O)[C@@H](N)C(=O)OCCO,12.0
CO[C@@H](N)C(=O)OCS(C)(=O)=O,22.8
C[C@@H](CCS(C)(=O)=O)O[N+](=O)[O-],94.7